Computed conformers (isolated molecules, atoms numbered as in the SMILES, hydrogens last, from a machine-learned potential, ±0.1 kcal/mol):

C#C[C@H]1CCC[C@H]2C[C@@H](C(C)=O)[C@H](Cl)C[C@H]21

conformer	shape	relative energy (kcal/mol)
1	C8-C9-C10-C11 -54°; C2 on C3 equatorial; C8 on C7 equatorial; C15 on C16 axial; C6 on C7 axial; C10 on C9 axial; Cl14 on C13 axial; C3 on C16 equatorial	0.00
2	C8-C9-C10-C11 161°; C2 on C3 equatorial; C8 on C7 equatorial; C15 on C16 axial; C6 on C7 axial; C10 on C9 axial; Cl14 on C13 axial; C3 on C16 equatorial	2.39
3	C8-C9-C10-C11 -99°	4.31

C#C[C@H]1CCC[C@H]2C[C@@H](C(C)=O)[C@@H](Cl)C[C@H]21

conformer	shape	relative energy (kcal/mol)
1	C8-C9-C10-C11 -85°; C2 on C3 equatorial; C8 on C7 equatorial; C15 on C16 axial; C6 on C7 axial; C10 on C9 axial; Cl14 on C13 equatorial; C3 on C16 equatorial	0.00
2	C8-C9-C10-C11 138°; C2 on C3 equatorial; C8 on C7 equatorial; C15 on C16 axial; C6 on C7 axial; C10 on C9 axial; Cl14 on C13 equatorial; C3 on C16 equatorial	1.29
3	C8-C9-C10-C11 -179°	2.85